Calculated proton affinities (gas phase, 298.15 K, ±2 kJ/mol)

**C=NC(=O)CS(C)(=O)=O**

ion formed: atom | proton affinity (kJ/mol)
C=[NH+]C(=O)CS(C)(=O)=O: N | 865
C=NC(=[OH+])CS(C)(=O)=O: O | 820

**CC(C)(C)CNC(=O)c1cccc(C2CC2)c1**

CC(C)(C)CNC(=[OH+])c1cccc(C2CC2)c1: O | 932

**O=Cc1ccc2c(C3CC3)c[nH]c2c1**

[OH+]=Cc1ccc2c(C3CC3)c[nH]c2c1: O | 898